## Isomers (calculated, isolated molecules, 298.15 K)

### C6H7ClF2O (±0.2 kcal/mol)

| isomer | enthalpy above the lowest of these (kcal/mol) |
| --- | --- |
| C=C(Cl)CO/C=C/C(F)F | 0.0 |
| C=C(Cl)CO/C=C\C(F)F | 0.5 |

### C19H18N2S (±0.9 kcal/mol)

| isomer | enthalpy above the lowest of these (kcal/mol) |
| --- | --- |
| C#Cc1n[nH]c2cc(SC)cc(CCCc3ccccc3)c12 | 53.0 |
| c1ccc(NCc2cccc3cc4c(cc23)CSCC4)nc1 | 0.0 |
| C[C@H](c1cccc2ccnnc12)[C@@H]1Cc2ccccc2CS1 | 23.2 |

### C8H11BrO2 (±0.5 kcal/mol)

| isomer | enthalpy above the lowest of these (kcal/mol) |
| --- | --- |
| C#CCCC(=O)O[C@H](C)CBr | 0.0 |
| C=C[C@H](Br)OC/C=C/[C@H]1CO1 | 36.2 |

### C2H3NO2 (±0.2 kcal/mol)

| isomer | enthalpy above the lowest of these (kcal/mol) |
| --- | --- |
| N=CC(=O)O | 0.0 |
| C=C[N+](=O)[O-] | 76.1 |
| C=CON=O | 74.7 |
| O=C=NCO | 4.3 |

### C6H12N2O (±0.19 kcal/mol)

| isomer | enthalpy above the lowest of these (kcal/mol) |
| --- | --- |
| CC(=O)C/C=N/CCN | 0.0 |
| CC(=O)C/C=N\CCN | 2.5 |

### C4H8N2O2 (±0.18 kcal/mol)

| isomer | enthalpy above the lowest of these (kcal/mol) |
| --- | --- |
| NC[C@H]1N[C@@H]1C(=O)O | 0.0 |
| NC[C@H]1N[C@H]1C(=O)O | 2.8 |

### C6H12O4 (±0.5 kcal/mol)

| isomer | enthalpy above the lowest of these (kcal/mol) |
| --- | --- |
| COC(=O)[C@H](CO)CCO | 25.4 |
| COCCOCC(=O)OC | 49.8 |
| CC(=O)[C@H](O)[C@@H](O)CCO | 28.5 |
| CC(C)C(O)(O)CC(=O)O | 0.0 |
| COC(C)(OC)OC(C)=O | 29.0 |

### C5H6ClNO2 (±0.19 kcal/mol)

| isomer | enthalpy above the lowest of these (kcal/mol) |
| --- | --- |
| O=C[C@]1(Cl)C[C@H]1/C=N/O | 0.0 |
| O=C[C@]1(Cl)C[C@@H]1/C=N\O | 0.7 |
| O=C[C@]1(Cl)C[C@@H]1/C=N/O | 0.5 |
| O=C[C@]1(Cl)C[C@H]1/C=N\O | 0.3 |